# Calculated bond strengths (gas phase, 298.15 K, some bonds left out, machine-learned potential, ±0.5 kcal/mol)

## CN(C)COC(=N)CCc1ccccc1

| bond | radicals formed | bond dissociation enthalpy (kcal/mol) |
| --- | --- | --- |
| C-N | [CH3] (methyl radical) + C[N]COC(=N)CCc1ccccc1 | 80.9 |
| C-N | C[N]C + [CH2]OC(=N)CCc1ccccc1 | 83.7 |
| C-O | [CH2]N(C)C + N=C([O])CCc1ccccc1 | 77.1 |
| C-O | CN(C)C[O] + N=[C]CCc1ccccc1 | 99.0 |
| C-C | CN(C)CO[C]=N + [CH2]Cc1ccccc1 | 93.9 |
| C-C | [CH2]C(=N)OCN(C)C + [CH2]c1ccccc1 (benzyl radical) | 72.5 |
| C-C | [CH2]CC(=N)OCN(C)C + [c]1ccccc1 (phenyl radical) | 104.1 |
| C-H | [CH2]N(C)COC(=N)CCc1ccccc1 + [H] (hydrogen atom) | 93.6 |
| C-H | CN(C)[CH]OC(=N)CCc1ccccc1 + [H] (hydrogen atom) | 96.9 |
| N-H | CN(C)COC(=[N])CCc1ccccc1 + [H] (hydrogen atom) | 97.9 |
| C-H | CN(C)COC(=N)[CH]Cc1ccccc1 + [H] (hydrogen atom) | 94.7 |
| C-H | CN(C)COC(=N)C[CH]c1ccccc1 + [H] (hydrogen atom) | 91.2 |
| C-H | CN(C)COC(=N)CCc1[c]cccc1 + [H] (hydrogen atom) | 112.5 |
| C-H | CN(C)COC(=N)CCc1c[c]ccc1 + [H] (hydrogen atom) | 112.5 |
| C-H | CN(C)COC(=N)CCc1cc[c]cc1 + [H] (hydrogen atom) | 112.9 |

## N=CC=CS

| bond | radicals formed | bond dissociation enthalpy (kcal/mol) |
| --- | --- | --- |
| C-C | [CH]=N + [CH]=CS | 105.4 |
| C-S | [CH]=CC=N + [SH] (sulfanyl radical) | 89.2 |
| N-H | [N]=CC=CS + [H] (hydrogen atom) | 91.1 |
| C-H | N=[C]C=CS + [H] (hydrogen atom) | 96.8 |
| C-H | N=C[C]=CS + [H] (hydrogen atom) | 108.9 |
| S-H | N=CC=C[S] + [H] (hydrogen atom) | 80.1 |

## CCc1ccnc(N)c1

| bond | radicals formed | bond dissociation enthalpy (kcal/mol) |
| --- | --- | --- |
| C-C | [CH3] (methyl radical) + [CH2]c1ccnc(N)c1 | 79.0 |
| C-C | [CH2]C (ethyl radical) + Nc1c[c]ccn1 | 102.2 |
| C-N | CCc1c[c]ncc1 + [NH2] (amino radical) | 104.9 |
| C-H | [CH2]Cc1ccnc(N)c1 + [H] (hydrogen atom) | 101.7 |
| C-H | C[CH]c1ccnc(N)c1 + [H] (hydrogen atom) | 88.5 |
| C-H | CCc1[c]cnc(N)c1 + [H] (hydrogen atom) | 114.4 |
| C-H | CCc1c[c]nc(N)c1 + [H] (hydrogen atom) | 107.5 |
| N-H | CCc1ccnc([NH])c1 + [H] (hydrogen atom) | 94.8 |
| C-H | CCc1[c]c(N)ncc1 + [H] (hydrogen atom) | 112.9 |

## CC(=O)NCN=[N+]=[N-]

| bond | radicals formed | bond dissociation enthalpy (kcal/mol) |
| --- | --- | --- |
| C-C | [CH3] (methyl radical) + [N-]=[N+]=NCN[C]=O | 89.5 |
| C-N | C[C]=O (acetyl radical) + [N-]=[N+]=NC[NH] | 94.9 |
| C-N | CC([NH])=O + [CH2]N=[N+]=[N-] | 86.8 |
| C-N | [CH2]NC(C)=O + [N]=[N+]=[N-] | 65.3 |
| C-H | [CH2]C(=O)NCN=[N+]=[N-] + [H] (hydrogen atom) | 96.8 |
| N-H | CC(=O)[N]CN=[N+]=[N-] + [H] (hydrogen atom) | 109.0 |
| C-H | CC(=O)N[CH]N=[N+]=[N-] + [H] (hydrogen atom) | 87.6 |

## NCCC(=O)C=CCCO

| bond | radicals formed | bond dissociation enthalpy (kcal/mol) |
| --- | --- | --- |
| C-N | [NH2] (amino radical) + [CH2]CC(=O)C=CCCO | 86.7 |
| C-C | [CH2]N + [CH2]C(=O)C=CCCO | 77.7 |
| C-C | [CH2]CN + O=[C]C=CCCO | 85.3 |
| C-C | NCC[C]=O + [CH]=CCCO | 96.9 |
| C-C | [CH]=CC(=O)CCN + [CH2]CO | 102.1 |
| C-C | [CH2]C=CC(=O)CCN + [CH2]O | 70.4 |
| C-O | [CH2]CC=CC(=O)CCN + [OH] (hydroxyl radical) | 95.0 |
| N-H | [NH]CCC(=O)C=CCCO + [H] (hydrogen atom) | 101.6 |
| C-H | N[CH]CC(=O)C=CCCO + [H] (hydrogen atom) | 92.1 |
| C-H | NC[CH]C(=O)C=CCCO + [H] (hydrogen atom) | 92.7 |
| C-H | NCCC(=O)[C]=CCCO + [H] (hydrogen atom) | 109.0 |
| C-H | NCCC(=O)C=[C]CCO + [H] (hydrogen atom) | 106.7 |
| C-H | NCCC(=O)C=C[CH]CO + [H] (hydrogen atom) | 84.7 |
| C-H | NCCC(=O)C=CC[CH]O + [H] (hydrogen atom) | 92.5 |
| O-H | NCCC(=O)C=CCC[O] + [H] (hydrogen atom) | 106.1 |

## C=CC(=C)C(=O)C1CNC1CC(=O)c1ccncc1

| bond | radicals formed | bond dissociation enthalpy (kcal/mol) |
| --- | --- | --- |
| C-C | [CH]=C (vinyl radical) + C=[C]C(=O)C1CNC1CC(=O)c1ccncc1 | 109.7 |
| C-C | C=[C]C=C + O=[C]C1CNC1CC(=O)c1ccncc1 | 84.5 |
| C-C | C=CC(=C)[C]=O + O=C(CC1[CH]CN1)c1ccncc1 | 85.0 |
| C-C | C=CC(=C)C(=O)C1[CH]NC1 + [CH2]C(=O)c1ccncc1 | 81.5 |
| C-C | [CH2]C1NCC1C(=O)C(=C)C=C + O=[C]c1ccncc1 | 86.4 |
| C-C | C=CC(=C)C(=O)C1CNC1C[C]=O + [c]1ccncc1 | 96.8 |
| C-H | [CH]=CC(=C)C(=O)C1CNC1CC(=O)c1ccncc1 + [H] (hydrogen atom) | 111.2 |
| C-H | C=[C]C(=C)C(=O)C1CNC1CC(=O)c1ccncc1 + [H] (hydrogen atom) | 102.6 |
| C-H | [CH]=C(C=C)C(=O)C1CNC1CC(=O)c1ccncc1 + [H] (hydrogen atom) | 111.2 |
| C-H | C=CC(=C)C(=O)[C]1CNC1CC(=O)c1ccncc1 + [H] (hydrogen atom) | 91.9 |
| C-H | C=CC(=C)C(=O)C1[CH]NC1CC(=O)c1ccncc1 + [H] (hydrogen atom) | 95.7 |
| N-H | C=CC(=C)C(=O)C1C[N]C1CC(=O)c1ccncc1 + [H] (hydrogen atom) | 95.3 |
| C-H | C=CC(=C)C(=O)C1CN[C]1CC(=O)c1ccncc1 + [H] (hydrogen atom) | 93.5 |
| C-H | C=CC(=C)C(=O)C1CNC1[CH]C(=O)c1ccncc1 + [H] (hydrogen atom) | 92.8 |
| C-H | C=CC(=C)C(=O)C1CNC1CC(=O)c1[c]cncc1 + [H] (hydrogen atom) | 113.7 |
| C-H | C=CC(=C)C(=O)C1CNC1CC(=O)c1c[c]ncc1 + [H] (hydrogen atom) | 107.8 |

## NCc1cccc(NC(=O)CC=O)c1

| bond | radicals formed | bond dissociation enthalpy (kcal/mol) |
| --- | --- | --- |
| C-N | [NH2] (amino radical) + [CH2]c1cccc(NC(=O)CC=O)c1 | 73.4 |
| C-C | [CH2]N + O=CCC(=O)Nc1c[c]ccc1 | 95.3 |
| C-N | NCc1c[c]ccc1 + [NH]C(=O)CC=O | 112.7 |
| C-N | [NH]c1cccc(CN)c1 + O=[C]CC=O | 86.1 |
| C-C | NCc1cccc(N[C]=O)c1 + [CH2]C=O | 80.5 |
| C-C | [CH2]C(=O)Nc1cccc(CN)c1 + [CH]=O (formyl radical) | 79.9 |
| N-H | [NH]Cc1cccc(NC(=O)CC=O)c1 + [H] (hydrogen atom) | 100.7 |
| C-H | N[CH]c1cccc(NC(=O)CC=O)c1 + [H] (hydrogen atom) | 80.6 |
| C-H | NCc1[c]ccc(NC(=O)CC=O)c1 + [H] (hydrogen atom) | 113.2 |
| C-H | NCc1c[c]cc(NC(=O)CC=O)c1 + [H] (hydrogen atom) | 112.6 |
| C-H | NCc1cc[c]c(NC(=O)CC=O)c1 + [H] (hydrogen atom) | 113.7 |
| N-H | NCc1cccc([N]C(=O)CC=O)c1 + [H] (hydrogen atom) | 98.2 |
| C-H | NCc1cccc(NC(=O)[CH]C=O)c1 + [H] (hydrogen atom) | 89.4 |
| C-H | NCc1cccc(NC(=O)C[C]=O)c1 + [H] (hydrogen atom) | 90.5 |
| C-H | NCc1[c]c(NC(=O)CC=O)ccc1 + [H] (hydrogen atom) | 112.6 |

## O=Cc1cc2ccc(Cc3ccccc3)cc2o1

| bond | radicals formed | bond dissociation enthalpy (kcal/mol) |
| --- | --- | --- |
| C-C | [CH]=O (formyl radical) + [c]1cc2ccc(Cc3ccccc3)cc2o1 | 105.5 |
| C-C | O=Cc1cc2cc[c]cc2o1 + [CH2]c1ccccc1 (benzyl radical) | 91.3 |
| C-C | [CH2]c1ccc2cc(C=O)oc2c1 + [c]1ccccc1 (phenyl radical) | 89.3 |
| C-H | O=[C]c1cc2ccc(Cc3ccccc3)cc2o1 + [H] (hydrogen atom) | 91.3 |
| C-H | O=Cc1[c]c2ccc(Cc3ccccc3)cc2o1 + [H] (hydrogen atom) | 120.7 |
| C-H | O=Cc1cc2[c]cc(Cc3ccccc3)cc2o1 + [H] (hydrogen atom) | 113.7 |
| C-H | O=Cc1cc2c[c]c(Cc3ccccc3)cc2o1 + [H] (hydrogen atom) | 113.7 |
| C-H | O=Cc1cc2ccc([CH]c3ccccc3)cc2o1 + [H] (hydrogen atom) | 82.5 |
| C-H | O=Cc1cc2ccc(Cc3[c]cccc3)cc2o1 + [H] (hydrogen atom) | 112.6 |
| C-H | O=Cc1cc2ccc(Cc3c[c]ccc3)cc2o1 + [H] (hydrogen atom) | 112.6 |
| C-H | O=Cc1cc2ccc(Cc3cc[c]cc3)cc2o1 + [H] (hydrogen atom) | 113.0 |
| C-H | O=Cc1cc2ccc(Cc3ccccc3)[c]c2o1 + [H] (hydrogen atom) | 115.3 |